Electron affinities of radicals (calculated, gas phase, 298.15 K, ±0.5 kcal/mol)

| radical | anion | electron affinity (kcal/mol) |
| --- | --- | --- |
| C=C(C)CC(=O)[CH]N(C)C | C=C(C)CC(=O)[CH-]N(C)C | 30.2 |
| [NH]C1CCCCC1O | [NH-]C1CCCCC1O | 31.5 |
| CC(C)COC(=O)NCC[NH] | CC(C)COC(=O)NCC[NH-] | 31.6 |
| CS[C](N)C(=O)OCS | CS[C-](N)C(=O)OCS | 37.8 |
| C=C(C)[CH]C(=O)CN(C)C | C=C(C)[CH-]C(=O)CN(C)C | 42.3 |
| CN(C)CC=N[CH]C(=O)O | CN(C)CC=N[CH-]C(=O)O | 48.7 |
| NC1CCCCC1[O] | NC1CCCCC1[O-] | 50.2 |
| CCCC(O)[CH]C=O | CCCC(O)[CH-]C=O | 52.5 |
| CCCC([O])CC=O | CCCC([O-])CC=O | 56.6 |
| CSC(N)C(=O)OC[S] | CSC(N)C(=O)OC[S-] | 62.1 |
| CC(C)COC(=O)[N]CCN | CC(C)COC(=O)[N-]CCN | 64.8 |
| CN(C)CC=NCC([O])=O | CN(C)CC=NCC(=O)[O-] | 85.3 |
| COP([O])(=O)OCCl | COP(=O)([O-])OCCl | 107.6 |